Conformers (calculated, gas phase, atoms numbered as in the SMILES, hydrogens last, machine-learned potential, ±0.4 kJ/mol)

**COc1cccc(C#N)c1**

conformer: shape | energy above the lowest (kJ/mol)
- 1: C1-O2-C3-C4 -180° | 0.00
- 2: C1-O2-C3-C4 0° | 1.48

**CS(=O)(=O)[C@H](O)C(=O)CO**

- 1: C1-S2-C5-O6 -51°; S2-C5-O6-H15 -105°; S2-C5-C7-O8 113°; C5-C7-C9-O10 -24°; C7-C9-O10-H18 78°; hydrogen bond O6-H···O8 1.98 Å; hydrogen bond O10-H···O3 1.94 Å | 0.00
- 2: C1-S2-C5-O6 47°; S2-C5-O6-H15 -108°; S2-C5-C7-O8 105°; C5-C7-C9-O10 -6°; C7-C9-O10-H18 74°; hydrogen bond O6-H···O8 2.00 Å; hydrogen bond O10-H···O4 1.98 Å | 4.58
- 3: C1-S2-C5-O6 -47°; S2-C5-O6-H15 -106°; S2-C5-C7-O8 116°; C5-C7-C9-O10 -174°; C7-C9-O10-H18 -11°; hydrogen bond O6-H···O8 2.00 Å; hydrogen bond O10-H···O8 2.10 Å | 9.00
- 4: C1-S2-C5-O6 -162°; S2-C5-O6-H15 -75°; S2-C5-C7-O8 -87°; C5-C7-C9-O10 -23°; C7-C9-O10-H18 -60°; hydrogen bond O6-H···O10 1.88 Å; hydrogen bond O10-H···O4 1.94 Å | 14.21

**C=C[C@H](C=O)/C=C/CC(C)=O**

- 1: C1-C2-C3-C4 -109°; C2-C3-C4-O5 -123°; C2-C3-C6-C7 -15°; C6-C7-C8-C9 -110°; C7-C8-C9-C10 86° | 0.00
- 2: C1-C2-C3-C4 -104°; C2-C3-C4-O5 -120°; C2-C3-C6-C7 -122°; C6-C7-C8-C9 107°; C7-C8-C9-C10 -81° | 0.44
- 3: C1-C2-C3-C4 -108°; C2-C3-C4-O5 -127°; C2-C3-C6-C7 -21°; C6-C7-C8-C9 -129°; C7-C8-C9-C10 168° | 0.65
- 4: C1-C2-C3-C4 -121°; C2-C3-C4-O5 134°; C2-C3-C6-C7 0°; C6-C7-C8-C9 -124°; C7-C8-C9-C10 173° | 1.80
- 5: C1-C2-C3-C4 27°; C2-C3-C4-O5 -121°; C2-C3-C6-C7 11°; C6-C7-C8-C9 -109°; C7-C8-C9-C10 79° | 3.05